Bond dissociation enthalpy by substituent, computed (gas phase, 298.15 K, ±0.02 eV):

substituent: molecule, product, bond dissociation enthalpy (eV)
- mercapto: N#Cc1ccncc1S, N#Cc1c[c]ncc1S + [H], 4.729
- acetamido: CC(=O)Nc1cnccc1C#N, CC(=O)Nc1cn[c]cc1C#N + [H], 4.711
- nitro: N#Cc1ccncc1[N+](=O)[O-], N#Cc1c[c]ncc1[N+](=O)[O-] + [H], 4.734
- phenyl: N#Cc1ccncc1-c1ccccc1, N#Cc1c[c]ncc1-c1ccccc1 + [H], 4.701
- tert-butyl: CC(C)(C)c1cnccc1C#N, CC(C)(C)c1cn[c]cc1C#N + [H], 4.691
- methylsulfonyl: CS(=O)(=O)c1cnccc1C#N, CS(=O)(=O)c1cn[c]cc1C#N + [H], 4.702
- carbamoyl: N#Cc1ccncc1C(N)=O, N#Cc1c[c]ncc1C(N)=O + [H], 4.701
- formyl: N#Cc1ccncc1C=O, N#Cc1c[c]ncc1C=O + [H], 4.702

- 4-methylphenyl: Cc1ccc(CC(CN)CO)cc1, [CH2]C(CN)Cc1ccc(C)cc1 + [OH], 4.182
- chloromethyl: NCC(CO)CCCl, [CH2]C(CN)CCCl + [OH], 4.146
- methoxymethyl: COCCC(CN)CO, [CH2]C(CN)CCOC + [OH], 4.169
- propargyl: C#CCCC(CN)CO, C#CCCC([CH2])CN + [OH], 4.190
- dimethylphosphino: CP(C)CC(CN)CO, [CH2]C(CN)CP(C)C + [OH], 4.238
- ethyl: CCCC(CN)CO, [CH2]C(CN)CCC + [OH], 4.193
- H: CC(CN)CO, [CH2]C(C)CN + [OH], 4.217
- isopropyl: CC(C)CC(CN)CO, [CH2]C(CN)CC(C)C + [OH], 4.191

- acetyl: CC(=O)CN(C)C(=O)CS, CC(=O)CN(C)C(=O)[CH]S + [H], 3.668
- 4-aminophenyl: CN(Cc1ccc(N)cc1)C(=O)CS, CN(Cc1ccc(N)cc1)C(=O)[CH]S + [H], 3.669
- isopropyl: CC(C)CN(C)C(=O)CS, CC(C)CN(C)C(=O)[CH]S + [H], 3.654
- propargyl: C#CCCN(C)C(=O)CS, C#CCCN(C)C(=O)[CH]S + [H], 3.658
- vinyl: C=CCN(C)C(=O)CS, C=CCN(C)C(=O)[CH]S + [H], 3.678
- carboxy: CN(CC(=O)O)C(=O)CS, CN(CC(=O)O)C(=O)[CH]S + [H], 3.658
- trifluoromethyl: CN(CC(F)(F)F)C(=O)CS, CN(CC(F)(F)F)C(=O)[CH]S + [H], 3.665
- cyclopropyl: CN(CC1CC1)C(=O)CS, CN(CC1CC1)C(=O)[CH]S + [H], 3.661